Dissociation curves (calculated, isolated molecules, molecules kept rigid in the shapes that they have in contact, zero with the same shapes far apart, from a machine-learned potential, ±0.4 kJ/mol)

NCCN=O and formaldehyde, C=O, C···O

distance (Å): interaction energy (kJ/mol)
2.91: -11.9
3.11: -19.2
3.31: -21.0
3.51: -20.0
3.71: -17.9
4.01: -14.3
4.31: -11.1
4.81: -7.2
5.31: -4.8
6.31: -2.4
7.31: -1.3
9.31: -0.6

Clc1cnc[nH]1 and fluorobenzene, Fc1ccccc1, Cl···C

3.53: -14.3
3.73: -21.1
3.93: -22.7
4.13: -21.6
4.33: -19.4
4.63: -15.6
4.93: -12.1
5.43: -7.8
5.93: -5.0
6.93: -2.2
7.93: -1.0
9.93: -0.3

C/C=C/CF and benzene, c1ccccc1, C···C

3.09: -8.1
3.29: -15.1
3.49: -16.7
3.69: -15.7
3.89: -13.8
4.19: -10.6
4.49: -7.9
4.99: -4.7
5.49: -2.8
6.49: -1.1
7.49: -0.5
9.49: -0.1

[SiH3]c1ccc[nH]1 and benzene, c1ccccc1, Si···C

3.39: -15.2
3.59: -23.9
3.79: -25.9
3.99: -24.7
4.19: -22.2
4.49: -17.8
4.79: -13.9
5.29: -8.9
5.79: -5.8
6.79: -2.6
7.79: -1.3
9.79: -0.4

ethanol, CCO and chloroform, ClC(Cl)Cl, C···Cl

3.32: -8.2
3.52: -19.5
3.72: -22.0
3.92: -20.6
4.12: -17.9
4.42: -13.6
4.72: -10.1
5.22: -6.2
5.72: -3.9
6.72: -1.8
7.72: -0.9
9.72: -0.4

CSCCCN and chlorobenzene, Clc1ccccc1, S···C

3.37: -13.7
3.57: -22.2
3.77: -24.2
3.97: -23.0
4.17: -20.5
4.47: -16.3
4.77: -12.6
5.27: -8.1
5.77: -5.2
6.77: -2.3
7.77: -1.3
9.77: -0.4